**Conformers (calculated, gas phase, atoms numbered as in the SMILES, hydrogens last, from a machine-learned potential, ±0.004 eV)**

CN(/C=C/c1ccc(C(F)(F)F)cc1)CBr

conformer: shape | ΔE (eV)
1: C1-N2-C3-C4 -6°; C3-C4-C5-C6 -159°; C7-C8-C9-F10 36°; C1-N2-C15-Br16 -70° | 0.000
2: C1-N2-C3-C4 148°; C3-C4-C5-C6 159°; C7-C8-C9-F10 -15°; C1-N2-C15-Br16 -73° | 0.015
3: C1-N2-C3-C4 148°; C3-C4-C5-C6 -20°; C7-C8-C9-F10 -36°; C1-N2-C15-Br16 -73° | 0.015
4: C1-N2-C3-C4 148°; C3-C4-C5-C6 -17°; C7-C8-C9-F10 101°; C1-N2-C15-Br16 -73° | 0.017

CN(/C=C\c1ccc(C(F)(F)F)cc1)CCl

1: C1-N2-C3-C4 57°; C3-C4-C5-C6 -157°; C7-C8-C9-F10 19°; C1-N2-C15-Cl16 68° | 0.000
2: C1-N2-C3-C4 -166°; C3-C4-C5-C6 -156°; C7-C8-C9-F10 32°; C1-N2-C15-Cl16 -65° | 0.021
3: C1-N2-C3-C4 -166°; C3-C4-C5-C6 28°; C7-C8-C9-F10 -15°; C1-N2-C15-Cl16 -65° | 0.022
4: C1-N2-C3-C4 -167°; C3-C4-C5-C6 30°; C7-C8-C9-F10 129°; C1-N2-C15-Cl16 -65° | 0.022
5: C1-N2-C3-C4 -175°; C3-C4-C5-C6 33°; C7-C8-C9-F10 -23°; C1-N2-C15-Cl16 77° | 0.132

CN(/C=C\c1ccc(C(F)(F)F)cc1)CP(C)C

1: C1-N2-C3-C4 19°; C3-C4-C5-C6 37°; C7-C8-C9-F10 168°; C1-N2-C15-P16 -80°; N2-C15-P16-C17 -176° | 0.000
2: C1-N2-C3-C4 20°; C3-C4-C5-C6 -148°; C7-C8-C9-F10 0°; C1-N2-C15-P16 -80°; N2-C15-P16-C17 -178° | 0.000
3: C1-N2-C3-C4 -19°; C3-C4-C5-C6 148°; C7-C8-C9-F10 180°; C1-N2-C15-P16 80°; N2-C15-P16-C17 75° | 0.001
4: C1-N2-C3-C4 -178°; C3-C4-C5-C6 33°; C7-C8-C9-F10 177°; C1-N2-C15-P16 -74°; N2-C15-P16-C17 162° | 0.015
5: C1-N2-C3-C4 -23°; C3-C4-C5-C6 -40°; C7-C8-C9-F10 -40°; C1-N2-C15-P16 -68°; N2-C15-P16-C17 -179° | 0.051

CN(/C=C/c1ccc(C(F)(F)F)cc1)C[SiH3]

1: C1-N2-C3-C4 -6°; C3-C4-C5-C6 -165°; C7-C8-C9-F10 -6°; C1-N2-C15-Si16 -72° | 0.000
2: C1-N2-C3-C4 -5°; C3-C4-C5-C6 -165°; C7-C8-C9-F10 -142°; C1-N2-C15-Si16 -68° | 0.000
3: C1-N2-C3-C4 -160°; C3-C4-C5-C6 -163°; C7-C8-C9-F10 -51°; C1-N2-C15-Si16 78° | 0.001
4: C1-N2-C3-C4 -157°; C3-C4-C5-C6 6°; C7-C8-C9-F10 147°; C1-N2-C15-Si16 -124° | 0.009
5: C1-N2-C3-C4 169°; C3-C4-C5-C6 -161°; C7-C8-C9-F10 143°; C1-N2-C15-Si16 109° | 0.018

CN(/C=C/c1ccc(Cl)cc1)CC(C)(C)C

1: C1-N2-C3-C4 4°; C3-C4-C5-C6 -164°; C1-N2-C12-C13 -86°; N2-C12-C13-C14 61° | 0.000
2: C1-N2-C3-C4 -6°; C3-C4-C5-C6 19°; C1-N2-C12-C13 99°; N2-C12-C13-C14 -179° | 0.009
3: C1-N2-C3-C4 -160°; C3-C4-C5-C6 -164°; C1-N2-C12-C13 -107°; N2-C12-C13-C14 178° | 0.050

CN(/C=C/c1ccc(Cl)cc1)CS

1: C1-N2-C3-C4 -5°; C3-C4-C5-C6 -156°; C1-N2-C12-S13 -66°; N2-C12-S13-H25 -65° | 0.000
2: C1-N2-C3-C4 154°; C3-C4-C5-C6 -17°; C1-N2-C12-S13 -69°; N2-C12-S13-H25 -63° | 0.018
3: C1-N2-C3-C4 -7°; C3-C4-C5-C6 -162°; C1-N2-C12-S13 -70°; N2-C12-S13-H25 77° | 0.028